Computed conformers (gas phase, atoms numbered as in the SMILES, hydrogens last, machine-learned potential, ±0.4 kJ/mol)

NCc1cccc(C(=O)OCBr)c1

conformer: shape | ΔE (kJ/mol)
1: H14-N1-C2-C3 174°; N1-C2-C3-C4 148°; C6-C7-C8-O9 0°; C7-C8-O10-C11 178°; C8-O10-C11-Br12 -85° | 0.0
2: H14-N1-C2-C3 68°; N1-C2-C3-C4 -142°; C6-C7-C8-O9 -178°; C7-C8-O10-C11 -176°; C8-O10-C11-Br12 85° | 1.1
3: H14-N1-C2-C3 67°; N1-C2-C3-C4 42°; C6-C7-C8-O9 -180°; C7-C8-O10-C11 180°; C8-O10-C11-Br12 -179° | 6.6
4: H14-N1-C2-C3 67°; N1-C2-C3-C4 41°; C6-C7-C8-O9 1°; C7-C8-O10-C11 -179°; C8-O10-C11-Br12 178° | 6.7
5: H14-N1-C2-C3 -57°; N1-C2-C3-C4 90°; C6-C7-C8-O9 -179°; C7-C8-O10-C11 -180°; C8-O10-C11-Br12 -180° | 8.1

NCc1cccc(C(=O)OCC(=O)O)c1

1: H16-N1-C2-C3 68°; N1-C2-C3-C4 42°; C6-C7-C8-O9 -180°; C7-C8-O10-C11 178°; C8-O10-C11-C12 -73° | 0.0
2: H16-N1-C2-C3 66°; N1-C2-C3-C4 42°; C6-C7-C8-O9 2°; C7-C8-O10-C11 -177°; C8-O10-C11-C12 74° | 0.4
3: H16-N1-C2-C3 -57°; N1-C2-C3-C4 90°; C6-C7-C8-O9 180°; C7-C8-O10-C11 -178°; C8-O10-C11-C12 73° | 0.9
4: H16-N1-C2-C3 -175°; N1-C2-C3-C4 -147°; C6-C7-C8-O9 3°; C7-C8-O10-C11 -178°; C8-O10-C11-C12 75° | 1.1
5: H16-N1-C2-C3 -175°; N1-C2-C3-C4 -152°; C6-C7-C8-O9 175°; C7-C8-O10-C11 176°; C8-O10-C11-C12 -74° | 2.2

NCc1cccc(C(=O)OCC(F)(F)F)c1

1: H17-N1-C2-C3 -175°; N1-C2-C3-C4 46°; C6-C7-C8-O9 -179°; C7-C8-O10-C11 -180°; C8-O10-C11-C12 -180° | 0.0
2: H17-N1-C2-C3 -67°; N1-C2-C3-C4 -42°; C6-C7-C8-O9 -1°; C7-C8-O10-C11 -179°; C8-O10-C11-C12 178° | 0.0
3: H17-N1-C2-C3 -67°; N1-C2-C3-C4 143°; C6-C7-C8-O9 -1°; C7-C8-O10-C11 -180°; C8-O10-C11-C12 176° | 1.4
4: H17-N1-C2-C3 57°; N1-C2-C3-C4 -90°; C6-C7-C8-O9 180°; C7-C8-O10-C11 -180°; C8-O10-C11-C12 -179° | 1.6
5: H17-N1-C2-C3 59°; N1-C2-C3-C4 90°; C6-C7-C8-O9 -2°; C7-C8-O10-C11 -180°; C8-O10-C11-C12 179° | 1.7

NCc1cccc(C(=O)OCC(N)=O)c1

1: H16-N1-C2-C3 175°; N1-C2-C3-C4 142°; C6-C7-C8-O9 5°; C7-C8-O10-C11 179°; C8-O10-C11-C12 -172° | 0.0
2: H16-N1-C2-C3 -175°; N1-C2-C3-C4 42°; C6-C7-C8-O9 180°; C7-C8-O10-C11 -178°; C8-O10-C11-C12 92° | 1.8
3: H16-N1-C2-C3 -174°; N1-C2-C3-C4 -134°; C6-C7-C8-O9 0°; C7-C8-O10-C11 -178°; C8-O10-C11-C12 94° | 2.4
4: H16-N1-C2-C3 -175°; N1-C2-C3-C4 41°; C6-C7-C8-O9 -3°; C7-C8-O10-C11 180°; C8-O10-C11-C12 92° | 2.5
5: H16-N1-C2-C3 56°; N1-C2-C3-C4 -92°; C6-C7-C8-O9 179°; C7-C8-O10-C11 -179°; C8-O10-C11-C12 -179° | 3.8

NCc1cccc(C(=O)OCC=O)c1

1: H15-N1-C2-C3 67°; N1-C2-C3-C4 43°; C6-C7-C8-O9 0°; C7-C8-O10-C11 -178°; C8-O10-C11-C12 -69° | 0.0
2: H15-N1-C2-C3 174°; N1-C2-C3-C4 -39°; C6-C7-C8-O9 2°; C7-C8-O10-C11 -178°; C8-O10-C11-C12 -67° | 0.1
3: H15-N1-C2-C3 175°; N1-C2-C3-C4 -43°; C6-C7-C8-O9 178°; C7-C8-O10-C11 -176°; C8-O10-C11-C12 75° | 0.5
4: H15-N1-C2-C3 -57°; N1-C2-C3-C4 91°; C6-C7-C8-O9 -175°; C7-C8-O10-C11 -176°; C8-O10-C11-C12 75° | 1.3
5: H15-N1-C2-C3 -58°; N1-C2-C3-C4 -91°; C6-C7-C8-O9 -4°; C7-C8-O10-C11 175°; C8-O10-C11-C12 -76° | 1.9

NCc1cccc(C(=O)OCCl)c1

1: H14-N1-C2-C3 68°; N1-C2-C3-C4 41°; C6-C7-C8-O9 -178°; C7-C8-O10-C11 -180°; C8-O10-C11-Cl12 179° | 0.0
2: H14-N1-C2-C3 67°; N1-C2-C3-C4 42°; C6-C7-C8-O9 1°; C7-C8-O10-C11 180°; C8-O10-C11-Cl12 -178° | 0.2
3: H14-N1-C2-C3 173°; N1-C2-C3-C4 -34°; C6-C7-C8-O9 0°; C7-C8-O10-C11 -180°; C8-O10-C11-Cl12 178° | 0.3
4: H14-N1-C2-C3 -60°; N1-C2-C3-C4 -91°; C6-C7-C8-O9 180°; C7-C8-O10-C11 180°; C8-O10-C11-Cl12 180° | 1.5
5: H14-N1-C2-C3 -58°; N1-C2-C3-C4 -90°; C6-C7-C8-O9 -1°; C7-C8-O10-C11 -180°; C8-O10-C11-Cl12 179° | 1.7